Relaxed molecules, computed positions (Å). Atoms in the order of the SMILES, hydrogens last

## OCCCO[SiH2]c1cccs1

atom x y z
O1 -0.653 -0.014 -2.217
C2 -1.350 1.142 -1.768
C3 -0.390 2.266 -1.424
C4 0.523 1.923 -0.269
O5 -0.256 1.755 0.916
Si6 0.143 0.670 2.068
C7 0.199 -1.048 1.378
C8 1.310 -1.847 1.233
C9 1.043 -3.095 0.612
C10 -0.275 -3.235 0.282
S11 -1.181 -1.857 0.738
H12 -0.643 -0.656 -1.504
H13 -2.011 1.458 -2.574
H14 -1.970 0.903 -0.902
H15 0.224 2.488 -2.300
H16 -0.960 3.164 -1.174
H17 1.074 1.006 -0.500
H18 1.247 2.722 -0.100
H19 -0.890 0.803 3.104
H20 1.495 0.910 2.617
H21 2.292 -1.540 1.564
H22 1.789 -3.850 0.415
H23 -0.757 -4.071 -0.197

Bonds of each atom but hydrogen, with their lengths:
O1: C2 1.423, H12 0.959
C2: O1 1.423, C3 1.518, H13 1.089, H14 1.092
C3: C2 1.518, C4 1.512, H15 1.093, H16 1.093
C4: C3 1.512, O5 1.428, H17 1.094, H18 1.091
O5: C4 1.428, Si6 1.632
Si6: O5 1.632, C7 1.852, H19 1.469, H20 1.479
C7: Si6 1.852, C8 1.376, S11 1.723
C8: C7 1.376, C9 1.419, H21 1.081
C9: C8 1.419, C10 1.366, H22 1.080
C10: C9 1.366, S11 1.711, H23 1.077
S11: C7 1.723, C10 1.711

Aromatic bonds: C7:C8, C7:S11, C8:C9, C9:C10, C10:S11

Angles: O1–C2–C3 111°, C2–C3–C4 113°, C3–C4–O5 109°, C4–O5–Si6 122°, O5–Si6–C7 111°, Si6–C7–C8 127°, Si6–C7–S11 123°, C8–C7–S11 110°, C7–C8–C9 114°, C8–C9–C10 112°, C9–C10–S11 111°, C7–S11–C10 93°

## C[C@H](CN(C)C)OC(=O)CS(C)(=O)=O

atom x y z
C1 -2.417 1.562 1.112
C2 -1.049 1.153 0.612
C3 -0.917 1.324 -0.887
N4 0.315 0.790 -1.438
C5 0.305 0.942 -2.883
C6 1.494 1.428 -0.874
O7 -0.826 -0.250 0.884
C8 -0.302 -0.540 2.082
O9 -0.123 0.251 2.968
C10 0.059 -1.999 2.160
S11 1.470 -2.404 1.129
C12 0.839 -2.468 -0.514
O13 2.396 -1.313 1.215
O14 1.870 -3.726 1.513
H15 -2.601 2.609 0.877
H16 -2.477 1.436 2.190
H17 -3.190 0.958 0.638
H18 -0.281 1.713 1.141
H19 -1.752 0.813 -1.373
H20 -1.023 2.402 -1.101
H21 1.203 0.491 -3.303
H22 -0.565 0.437 -3.301
H23 0.272 1.999 -3.191
H24 2.380 1.038 -1.372
H25 1.475 2.521 -1.006
H26 1.591 1.197 0.184
H27 0.383 -2.245 3.168
H28 -0.766 -2.642 1.860
H29 0.518 -1.472 -0.819
H30 0.034 -3.197 -0.555
H31 1.680 -2.809 -1.115

Bonds of each atom but hydrogen, with their lengths:
C1: C2 1.513, H15 1.089, H16 1.087, H17 1.090
C2: C1 1.513, C3 1.514, O7 1.446, H18 1.088
C3: C2 1.514, N4 1.451, H19 1.093, H20 1.104
N4: C3 1.451, C5 1.453, C6 1.454
C5: N4 1.453, H21 1.089, H22 1.089, H23 1.101
C6: N4 1.454, H24 1.089, H25 1.101, H26 1.087
O7: C2 1.446, C8 1.339
C8: O7 1.339, O9 1.201, C10 1.505
O9: C8 1.201
C10: C8 1.505, S11 1.794, H27 1.087, H28 1.088
S11: C10 1.794, C12 1.761, O13 1.434, O14 1.434
C12: S11 1.761, H29 1.090, H30 1.087, H31 1.088
O13: S11 1.434
O14: S11 1.434

Double bonds: C8=O9, S11=O13, S11=O14

Angles: C1–C2–C3 112°, C1–C2–O7 110°, C3–C2–O7 106°, C2–C3–N4 114°, C3–N4–C5 109°, C3–N4–C6 112°, C5–N4–C6 110°, C2–O7–C8 116°, O7–C8–O9 125°, O7–C8–C10 110°, O9–C8–C10 124°, C8–C10–S11 112°, C10–S11–C12 105°, C10–S11–O13 108°, C10–S11–O14 106°, C12–S11–O13 108°, C12–S11–O14 108°, O13–S11–O14 120°

## C=CCC[C@H](CN)OC

atom x y z
C1 0.064 2.188 -2.231
C2 -0.723 2.086 -1.162
C3 -0.242 1.991 0.253
C4 -0.787 0.767 0.987
C5 -0.245 -0.548 0.459
C6 -0.890 -1.734 1.151
N7 -0.299 -2.976 0.666
O8 1.162 -0.596 0.699
C9 1.929 -0.814 -0.468
H10 1.143 2.213 -2.132
H11 -0.344 2.261 -3.229
H12 -1.800 2.065 -1.304
H13 0.849 1.975 0.277
H14 -0.561 2.886 0.793
H15 -1.879 0.753 0.918
H16 -0.532 0.837 2.046
H17 -0.425 -0.630 -0.618
H18 -0.790 -1.595 2.234
H19 -1.956 -1.740 0.916
H20 -0.766 -3.772 1.079
H21 0.665 -3.015 0.969
H22 1.794 -0.003 -1.188
H23 2.972 -0.846 -0.159
H24 1.663 -1.758 -0.949

Bonds of each atom but hydrogen, with their lengths:
C1: C2 1.331, H10 1.084, H11 1.081
C2: C1 1.331, C3 1.498, H12 1.087
C3: C2 1.498, C4 1.528, H13 1.091, H14 1.093
C4: C3 1.528, C5 1.517, H15 1.094, H16 1.092
C5: C4 1.517, C6 1.517, O8 1.428, H17 1.095
C6: C5 1.517, N7 1.458, H18 1.096, H19 1.092
N7: C6 1.458, H20 1.011, H21 1.011
O8: C5 1.428, C9 1.413
C9: O8 1.413, H22 1.093, H23 1.088, H24 1.092

Double bond: C1=C2

Angles: C1–C2–C3 125°, C2–C3–C4 113°, C3–C4–C5 114°, C4–C5–C6 112°, C4–C5–O8 109°, C6–C5–O8 108°, C5–C6–N7 110°, C5–O8–C9 114°

## CO[SiH2]C(C)(C)C

atom x y z
C1 1.576 2.599 -1.220
O2 1.139 1.304 -0.852
Si3 -0.195 1.071 0.072
C4 -0.406 -0.768 0.319
C5 -1.648 -1.003 1.183
C6 -0.586 -1.459 -1.035
C7 0.826 -1.338 1.025
H8 1.833 3.192 -0.339
H9 2.460 2.494 -1.842
H10 0.807 3.127 -1.787
H11 -0.036 1.760 1.378
H12 -1.383 1.653 -0.602
H13 -1.553 -0.534 2.164
H14 -1.792 -2.076 1.340
H15 -2.550 -0.614 0.707
H16 -1.461 -1.079 -1.567
H17 0.287 -1.317 -1.673
H18 -0.728 -2.533 -0.887
H19 0.985 -0.870 1.998
H20 1.728 -1.194 0.429
H21 0.696 -2.412 1.189

Bonds of each atom but hydrogen, with their lengths:
C1: O2 1.415, H8 1.093, H9 1.086, H10 1.092
O2: C1 1.415, Si3 1.639
Si3: O2 1.639, C4 1.867, H11 1.485, H12 1.485
C4: Si3 1.867, C5 1.531, C6 1.531, C7 1.530
C5: C4 1.531, H13 1.091, H14 1.094, H15 1.092
C6: C4 1.531, H16 1.092, H17 1.091, H18 1.093
C7: C4 1.530, H19 1.091, H20 1.091, H21 1.094

Angles: C1–O2–Si3 122°, O2–Si3–C4 108°, Si3–C4–C5 109°, Si3–C4–C6 110°, Si3–C4–C7 110°, C5–C4–C6 110°, C5–C4–C7 110°, C6–C4–C7 110°

## Fc1ccc(-c2nccc(-c3ccco3)n2)cc1

atom x y z
F1 4.659 -3.284 1.452
C2 3.752 -2.416 0.975
C3 2.449 -2.496 1.432
C4 1.517 -1.596 0.934
C5 1.888 -0.631 -0.004
C6 0.889 0.324 -0.532
N7 1.317 1.223 -1.431
C8 0.401 2.070 -1.896
C9 -0.923 2.047 -1.493
C10 -1.263 1.076 -0.554
C11 -2.614 0.940 -0.042
C12 -3.172 0.085 0.859
C13 -4.550 0.445 0.948
C14 -4.721 1.488 0.096
O15 -3.554 1.806 -0.518
N16 -0.359 0.216 -0.073
C17 3.214 -0.580 -0.443
C18 4.156 -1.474 0.046
H19 2.181 -3.248 2.159
H20 0.492 -1.631 1.270
H21 0.747 2.796 -2.621
H22 -1.653 2.739 -1.881
H23 -2.651 -0.696 1.381
H24 -5.309 -0.008 1.559
H25 -5.571 2.087 -0.174
H26 3.494 0.168 -1.169
H27 5.184 -1.450 -0.280

Bonds of each atom but hydrogen, with their lengths:
F1: C2 1.343
C2: F1 1.343, C3 1.383, C18 1.383
C3: C2 1.383, C4 1.388, H19 1.080
C4: C3 1.388, C5 1.396, H20 1.079
C5: C4 1.396, C6 1.479, C17 1.398
C6: C5 1.479, N7 1.341, N16 1.334
N7: C6 1.341, C8 1.331
C8: N7 1.331, C9 1.384, H21 1.083
C9: C8 1.384, C10 1.393, H22 1.078
C10: C9 1.393, C11 1.451, N16 1.337
C11: C10 1.451, C12 1.362, O15 1.364
C12: C11 1.362, C13 1.427, H23 1.074
C13: C12 1.427, C14 1.358, H24 1.075
C14: C13 1.358, O15 1.356, H25 1.074
O15: C11 1.364, C14 1.356
N16: C6 1.334, C10 1.337
C17: C5 1.398, C18 1.388, H26 1.079
C18: C2 1.383, C17 1.388, H27 1.079

Aromatic bonds: C2:C3, C2:C18, C3:C4, C4:C5, C5:C17, C6:N7, C6:N16, N7:C8, C8:C9, C9:C10, C10:N16, C11:C12, C11:O15, C12:C13, C13:C14, C14:O15, C17:C18

Angles: F1–C2–C3 119°, F1–C2–C18 119°, C3–C2–C18 122°, C2–C3–C4 118°, C3–C4–C5 121°, C4–C5–C6 120°, C4–C5–C17 119°, C6–C5–C17 120°, C5–C6–N7 117°, C5–C6–N16 117°, N7–C6–N16 126°, C6–N7–C8 116°, N7–C8–C9 123°, C8–C9–C10 116°, C9–C10–C11 122°, C9–C10–N16 122°, C11–C10–N16 116°, C10–C11–C12 132°, C10–C11–O15 117°, C12–C11–O15 110°, C11–C12–C13 106°, C12–C13–C14 106°, C13–C14–O15 111°, C11–O15–C14 107°, C6–N16–C10 117°, C5–C17–C18 121°, C2–C18–C17 118°

## Cc1ccc([C@](O)(C#N)COC(F)(F)F)cc1

atom x y z
C1 -4.414 0.478 0.578
C2 -2.939 0.513 0.301
C3 -2.409 -0.150 -0.807
C4 -1.048 -0.128 -1.070
C5 -0.183 0.561 -0.221
C6 1.314 0.538 -0.470
O7 1.913 1.608 0.219
C8 1.594 0.645 -1.923
N9 1.818 0.708 -3.055
C10 1.866 -0.789 0.045
O11 3.286 -0.728 -0.141
C12 3.970 -1.790 0.313
F13 3.822 -1.959 1.631
F14 5.248 -1.598 0.057
F15 3.582 -2.926 -0.267
C16 -0.695 1.224 0.887
C17 -2.063 1.200 1.137
H18 -4.699 1.256 1.283
H19 -4.705 -0.482 1.005
H20 -4.988 0.618 -0.337
H21 -3.072 -0.680 -1.480
H22 -0.662 -0.626 -1.951
H23 2.867 1.500 0.148
H24 1.447 -1.626 -0.511
H25 1.628 -0.871 1.104
H26 -0.030 1.773 1.538
H27 -2.454 1.734 1.992

Bonds of each atom but hydrogen, with their lengths:
C1: C2 1.501, H18 1.088, H19 1.090, H20 1.089
C2: C1 1.501, C3 1.396, C17 1.392
C3: C2 1.396, C4 1.386, H21 1.083
C4: C3 1.386, C5 1.394, H22 1.083
C5: C4 1.394, C6 1.518, C16 1.389
C6: C5 1.518, O7 1.407, C8 1.484, C10 1.527
O7: C6 1.407, H23 0.963
C8: C6 1.484, N9 1.156
N9: C8 1.156
C10: C6 1.527, O11 1.433, H24 1.089, H25 1.089
O11: C10 1.433, C12 1.342
C12: O11 1.342, F13 1.337, F14 1.317, F15 1.333
F13: C12 1.337
F14: C12 1.317
F15: C12 1.333
C16: C5 1.389, C17 1.391, H26 1.080
C17: C2 1.392, C16 1.391, H27 1.081

Triple bond: C8#N9
Aromatic bonds: C2:C3, C2:C17, C3:C4, C4:C5, C5:C16, C16:C17

Angles: C1–C2–C3 121°, C1–C2–C17 121°, C3–C2–C17 118°, C2–C3–C4 121°, C3–C4–C5 120°, C4–C5–C6 120°, C4–C5–C16 120°, C6–C5–C16 120°, C5–C6–O7 109°, C5–C6–C8 110°, C5–C6–C10 108°, O7–C6–C8 110°, O7–C6–C10 110°, C8–C6–C10 109°, C6–C8–N9 179°, C6–C10–O11 106°, C10–O11–C12 115°, O11–C12–F13 112°, O11–C12–F14 108°, O11–C12–F15 112°, F13–C12–F14 109°, F13–C12–F15 107°, F14–C12–F15 109°, C5–C16–C17 120°, C2–C17–C16 121°

## O[C@H](/C=C/[SiH3])CCl

atom x y z
O1 0.820 1.718 -0.739
C2 1.207 0.417 -0.370
C3 -0.011 -0.448 -0.223
C4 -1.270 -0.021 -0.367
Si5 -2.724 -1.151 -0.168
C6 1.968 0.420 0.945
Cl7 3.476 1.370 0.782
H8 1.615 2.259 -0.757
H9 1.857 -0.022 -1.138
H10 0.198 -1.486 0.019
H11 -1.408 1.026 -0.618
H12 -3.628 -0.657 0.891
H13 -3.499 -1.241 -1.420
H14 -2.228 -2.493 0.198
H15 1.375 0.891 1.724
H16 2.254 -0.585 1.241

Bonds of each atom but hydrogen, with their lengths:
O1: C2 1.407, H8 0.962
C2: O1 1.407, C3 1.501, C6 1.519, H9 1.098
C3: C2 1.501, C4 1.337, H10 1.086
C4: C3 1.337, Si5 1.852, H11 1.085
Si5: C4 1.852, H12 1.477, H13 1.475, H14 1.477
C6: C2 1.519, Cl7 1.790, H15 1.086, H16 1.086
Cl7: C6 1.790

Double bond: C3=C4

Angles: O1–C2–C3 110°, O1–C2–C6 111°, C3–C2–C6 109°, C2–C3–C4 125°, C3–C4–Si5 122°, C2–C6–Cl7 110°

## C/C=C/C(C)(C)C

atom x y z
C1 -2.716 -1.326 0.678
C2 -1.481 -0.481 0.721
C3 -0.533 -0.498 -0.215
C4 0.735 0.316 -0.246
C5 0.740 1.156 -1.527
C6 1.927 -0.645 -0.278
C7 0.864 1.238 0.961
H8 -3.614 -0.709 0.686
H9 -2.736 -1.946 -0.217
H10 -2.772 -1.982 1.548
H11 -1.375 0.175 1.577
H12 -0.664 -1.164 -1.067
H13 0.651 0.519 -2.408
H14 -0.091 1.861 -1.532
H15 1.671 1.719 -1.609
H16 2.862 -0.089 -0.355
H17 1.959 -1.250 0.628
H18 1.861 -1.317 -1.134
H19 1.792 1.805 0.894
H20 0.038 1.948 1.007
H21 0.882 0.671 1.892

Bonds of each atom but hydrogen, with their lengths:
C1: C2 1.497, H8 1.090, H9 1.089, H10 1.091
C2: C1 1.497, C3 1.332, H11 1.084
C3: C2 1.332, C4 1.507, H12 1.089
C4: C3 1.507, C5 1.532, C6 1.531, C7 1.524
C5: C4 1.532, H13 1.091, H14 1.090, H15 1.091
C6: C4 1.531, H16 1.091, H17 1.090, H18 1.090
C7: C4 1.524, H19 1.090, H20 1.090, H21 1.090

Double bond: C2=C3

Angles: C1–C2–C3 124°, C2–C3–C4 127°, C3–C4–C5 108°, C3–C4–C6 108°, C3–C4–C7 112°, C5–C4–C6 109°, C5–C4–C7 109°, C6–C4–C7 109°